Isomers (calculated, isolated molecules, 298.15 K):

C9H14O3 (±0.9 kJ/mol):

isomer: enthalpy above the lowest of these (kJ/mol)
COC(=O)[C@H]1CO[C@H](C2CC2)C1: 0.0
COC(=O)[C@H]1CO[C@@H](C2CC2)C1: 1.9

C10H12N2O (±1 kJ/mol):

C/N=C(\CC=O)c1ccc(N)cc1: 0.0
C/N=C(/CC=O)c1ccc(N)cc1: 2.7

C17H30N2O3S (±4 kJ/mol):

C[C@H]1C[C@H](N(N)C(=O)O)[C@@H]2C[C@@H](CC[C@@H]3CCCCS3)CO[C@H]21: 0.0
NC(=O)[C@H]1[C@H](O[C@H]2CCCCCOC2)CC[C@@H]1S[C@H]1CCCN1: 36.4
CCO[C@H]1CCC[C@]2(C(=O)OC3CCC3)CCCS[C@@H]2N1CN: 107.2
C=C[C@H](CO)[C@H]1[C@H](C)[C@H](C(C)(C)CS)C[C@@]1(/C=N/O)NC(C)=O: 162.3
CO[C@H](CO)[C@]12CSCC[C@H]1C[C@@]1(/C=N/O)C[C@@H](CN)C[C@@H]1C2: 194.5

C8H18N4 (±2 kJ/mol):

NCN1CN[C@H]2CNCC[C@@H]2C1: 0.0
NN[C@H]1C[C@H]2CCC[C@]2(N)CN1: 26.0
C1C[C@H]2CNCCN[C@@H]2NCN1: 43.1

C14H10N2O2 (±3 kJ/mol):

O=C(O)c1ccc2nc(-c3ccccc3)[nH]c2c1: 0.0
O=C(O)c1nc2ccc(-c3ccccc3)cc2[nH]1: 12.3
O=C(Oc1nc2ccccc2[nH]1)c1ccccc1: 63.9
Nc1coc(C(=O)c2ccc3ccccc3n2)c1: 184.5
O=[N+]([O-])c1c[nH]c2cc(-c3ccccc3)ccc12: 352.1
N#CCc1cccc(-c2ccc([N+](=O)[O-])cc2)c1: 386.7

C10H16O2 (±0.9 kJ/mol):

CC(=O)O/C=C(\C(C)C)C1CC1: 0.0
CC(=O)O/C=C(/C(C)C)C1CC1: 3.1

C5H7F3O3 (±2 kJ/mol):

O=C(OCCF)OCC(F)F: 0.0
O=CCOCOCC(F)(F)F: 79.3

C7H10O4S (±0.9 kJ/mol):

C=C[C@H]1C[C@H](S(C)(=O)=O)OC1=O: 0.0
C=C[C@H]1C[C@@H](S(C)(=O)=O)OC1=O: 6.1